# Calculated reaction enthalpies from bond strengths (gas phase, 298.15 K, bond dissociation enthalpies in kJ/mol, ±2 kJ/mol)

CC(=O)c1ncnc(B(O)O)n1 + ClCl → CC(=O)c1nc(Cl)nc(B(O)O)n1 + Cl: ΔH -125.4 kJ/mol
  broken: C-H in CC(=O)c1ncnc(B(O)O)n1 449.7, Cl-Cl in ClCl 242.0
  formed: C-Cl in CC(=O)c1nc(Cl)nc(B(O)O)n1 386.0, H-Cl in Cl 431.1